# Conformers, computed (isolated molecules, atoms numbered as in the SMILES, hydrogens last, machine-learned potential, ±0.1 kcal/mol)

## CN(c1csc(CC(=O)[C@H]2CN[C@@H]3NCSC[C@H]32)c1)c1cnon1

conformer	shape	ΔE (kcal/mol)
1	C1-N2-C3-C4 -24°; S5-C6-C7-C8 -115°; C6-C7-C8-O9 -27°; C7-C8-C10-C11 154°; C1-N2-C20-C21 162°; N12 on C13 equatorial; C10 on C18 equatorial	0.00
2	C1-N2-C3-C4 -112°; S5-C6-C7-C8 88°; C6-C7-C8-O9 -110°; C7-C8-C10-C11 131°; C1-N2-C20-C21 -178°; N12 on C13 equatorial; C10 on C18 equatorial	2.89
3	C1-N2-C3-C4 -178°; S5-C6-C7-C8 -99°; C6-C7-C8-O9 -103°; C7-C8-C10-C11 130°; C1-N2-C20-C21 -5°; N12 on C13 equatorial; C10 on C18 equatorial	3.62
4	C1-N2-C3-C4 -123°; S5-C6-C7-C8 120°; C6-C7-C8-O9 107°; C7-C8-C10-C11 145°; C1-N2-C20-C21 -175°; N12 on C13 equatorial; C10 on C18 equatorial	3.99
5	C1-N2-C3-C4 -24°; S5-C6-C7-C8 108°; C6-C7-C8-O9 118°; C7-C8-C10-C11 104°; C1-N2-C20-C21 164°; N12 on C13 equatorial; C10 on C18 equatorial	4.33

## CN(c1csc(CC(=O)[C@H]2CN[C@@H]3NCSC[C@@H]32)c1)c1cnon1

conformer	shape	ΔE (kcal/mol)
1	C1-N2-C3-C4 -17°; S5-C6-C7-C8 -109°; C6-C7-C8-O9 -111°; C7-C8-C10-C11 125°; C1-N2-C20-C21 -25°; N12 on C13 equatorial; C10 on C18 axial	0.00
2	C1-N2-C3-C4 -118°; S5-C6-C7-C8 47°; C6-C7-C8-O9 -63°; C7-C8-C10-C11 159°; C1-N2-C20-C21 -177°; N12 on C13 equatorial; C10 on C18 axial	1.14
3	C1-N2-C3-C4 -117°; S5-C6-C7-C8 -98°; C6-C7-C8-O9 -18°; C7-C8-C10-C11 58°; C1-N2-C20-C21 -176°; N12 on C13 equatorial; C10 on C18 axial	1.60
4	C1-N2-C3-C4 -146°; S5-C6-C7-C8 113°; C6-C7-C8-O9 47°; C7-C8-C10-C11 63°; C1-N2-C20-C21 -169°; N12 on C13 equatorial; C10 on C18 axial	1.77
5	C1-N2-C3-C4 -55°; S5-C6-C7-C8 -105°; C6-C7-C8-O9 -71°; C7-C8-C10-C11 -58°; C1-N2-C20-C21 176°	4.13

## CS(=O)(=O)NC(=S)NN

conformer	shape	ΔE (kcal/mol)
1	C1-S2-N5-C6 65°; S2-N5-C6-S7 -153°; N5-C6-N8-N9 177°; C6-N8-N9-H15 -51°; hydrogen bond N8-H···O3 2.01 Å	0.00
2	C1-S2-N5-C6 -73°; S2-N5-C6-S7 18°; N5-C6-N8-N9 8°; C6-N8-N9-H15 113°	3.50
3	C1-S2-N5-C6 -77°; S2-N5-C6-S7 28°; N5-C6-N8-N9 178°; C6-N8-N9-H15 75°	5.14
4	C1-S2-N5-C6 -114°; S2-N5-C6-S7 -134°; N5-C6-N8-N9 12°; C6-N8-N9-H15 -111°	5.93